## Enthalpies of isomers, computed (isolated molecules, 298.15 K)

### C15H28N2O5S2 (±1.4 kJ/mol)

isomer: relative enthalpy (kJ/mol)
CS(=O)(=O)[C@@H](O)S[C@H]1CCCC[C@@H](C(=O)N[C@H]2CNCCOC2)C1: 19.7
CS(=O)(=O)[C@@H](O)S[C@@H]1CCCC[C@H](C(=O)N[C@@H]2CNCCOC2)C1: 10.4
CS(=O)(=O)[C@@H](O)S[C@@H]1CCCC[C@@H](C(=O)N[C@H]2CNCCOC2)C1: 0.0
CS(=O)(=O)[C@@H](O)S[C@@H]1CCCC[C@@H](C(=O)N[C@@H]2CNCCOC2)C1: 2.0

### C9H13BN2O3 (±1 kJ/mol)

CO/C(CB(O)O)=N/Cc1ccncc1: 0.0
CO/C(CB(O)O)=N\Cc1ccncc1: 1.3

### C5H9NO5 (±2 kJ/mol)

NCOC(=O)OCCC(=O)O: 12.2
CC(=O)COCOC[N+](=O)[O-]: 441.3
CC(=O)NCOC(=O)OCO: 24.4
COC(=O)COC(=O)NCO: 47.1
COCOC(=O)NCC(=O)O: 47.4
COCNC(=O)OCC(=O)O: 47.5
NC(=O)COC(=O)OCCO: 46.3
CC(=O)OCOC(=O)NCO: 19.5
O=C(O)CNC(=O)OCCO: 11.2
CC(=O)OCNC(=O)OCO: 0.0
COCOC(=O)OCC(N)=O: 75.0
COC(=O)CNC(=O)OCO: 28.1

### C12H17OP (±1 kJ/mol)

CP(C)(=O)C/C=C\Cc1ccccc1: 1.2
CP(C)(=O)C/C=C/Cc1ccccc1: 0.0

### C15H24N2O (±1.2 kJ/mol)

COc1[nH]ncc1C[C@@H]1CC[C@@H]2CCCCC[C@@H]21: 7.1
COc1[nH]ncc1C[C@@H]1CC[C@@H]2CCCCC[C@H]21: 0.0
COc1[nH]ncc1C[C@@H]1CC[C@H]2CCCCC[C@@H]21: 7.8
COc1[nH]ncc1C[C@@H]1CC[C@H]2CCCCC[C@H]21: 4.3

### C14H26N2O (±1.1 kJ/mol)

CN[C@@H]1CCC[C@H]([C@H](N)C(=O)C2CCCC2)C1: 0.0
CN[C@@H]1CCC[C@@H]([C@@H](N)C(=O)C2CCCC2)C1: 0.3
CN[C@@H]1CCC[C@@H]([C@H](N)C(=O)C2CCCC2)C1: 4.1
CN[C@@H]1CCC[C@H]([C@@H](N)C(=O)C2CCCC2)C1: 1.2

### C9H15NO3 (±1 kJ/mol)

CO/C(CC1CC1)=N\COC(C)=O: 19.8
CO/C(CC1CC1)=N/COC(C)=O: 0.0

### C8H8O2S2 (±0.9 kJ/mol)

O=C(/C=C/c1cccs1)OCS: 0.0
O=C(/C=C\c1cccs1)OCS: 17.9